Electron affinities of radicals, computed (gas phase, 298.15 K, from a machine-learned potential, ±0.6 kcal/mol)

radical: anion | electron affinity (kcal/mol)
CN(C)c1cccc(S(=O)(=O)N[CH]S(C)(=O)=O)c1: CN(C)c1cccc(S(=O)(=O)N[CH-]S(C)(=O)=O)c1 | 54.9
[CH2]S(=O)(=O)CNS(=O)(=O)c1cccc(N(C)C)c1: [CH2-]S(=O)(=O)CNS(=O)(=O)c1cccc(N(C)C)c1 | 63.6
CN(C)c1cccc(S(=O)(=O)NC[S])c1: CN(C)c1cccc(S(=O)(=O)NC[S-])c1 | 68.7
C[N]S(=O)(=O)c1cccc(-c2ccccc2)c1: C[N-]S(=O)(=O)c1cccc(-c2ccccc2)c1 | 71.5
CN(C)c1cccc(S(=O)(=O)[N]CS)c1: CN(C)c1cccc(S(=O)(=O)[N-]CS)c1 | 78.8
CN(C)c1cccc(S(=O)(=O)[N]CS(C)(=O)=O)c1: CN(C)c1cccc(S(=O)(=O)[N-]CS(C)(=O)=O)c1 | 87.5
CN(C)c1cccc(S(=O)(=O)[N]C[N+](=O)[O-])c1: CN(C)c1cccc(S(=O)(=O)[N-]C[N+](=O)[O-])c1 | 92.0